Heats of reaction, calculated (gas phase, 298.15 K, ±3 kJ/mol)

reaction: type | ΔH (kJ/mol)
CC(=[N+]=[N-])[Si](C)(C)C + O = CC(O)[Si](C)(C)C + N#N: exchange of diazo nitrogen for water | -202.1
CC(=[N+]=[N-])[Si](C)(C)C + ClCl = CC(=[N+]=[N-])[Si](C)(C)CCl + Cl: chlorination of a saturated carbon | -110.0
CC(=[N+]=[N-])[Si](C)(C)C + ClCl = C[Si](C)(C)C(CCl)=[N+]=[N-] + Cl: chlorination of a saturated carbon | -127.6
CC(=[N+]=[N-])[Si](C)(C)C + C = CC + C[Si](C)(C)C=[N+]=[N-]: exchange of groups with methane | 6.3
C=CC(CO)SC=COC + BrBr = COC=CSC(CO)C(Br)CBr: addition of bromine to the C=C bond | -116.8
C=CC(CO)SC=COC = C=CC(=C)SC=COC + O: loss of water | 24.8
C=CC(CO)SC=COC + C=CC=C = C=CC(CO)SC1CC=CCC1OC: Diels-Alder reaction with 1,3-butadiene | -162.1
C=CC(CO)SC=COC + OO = C=CC(CO)S(=O)C=COC + O: oxidation of the sulfur atom with hydrogen peroxide | -223.5
CC(=O)Oc1cscc1C + O[N+](=O)[O-] = CC(=O)Oc1csc([N+](=O)[O-])c1C + O: nitration of the aromatic ring with nitric acid | -109.8
CC(=O)Oc1cscc1C + ClCl = Cc1cscc1OC(=O)CCl + Cl: chlorination of a saturated carbon | -94.0
CC(=O)Oc1cscc1C + C = CC + Cc1cscc1OC=O: exchange of groups with methane | 42.0
CC(=O)Oc1cscc1C + ClCl = CC(=O)Oc1cscc1CCl + Cl: chlorination of a saturated carbon | -112.2
C=CC1CN(Cl)CCO1 + [H][H] = CCC1CN(Cl)CCO1: hydrogenation of the C=C bond | -133.0
C=CC1CN(Cl)CCO1 + C = C=C + CC1CN(Cl)CCO1: exchange of groups with methane | 13.9
C=CC1CN(Cl)CCO1 + Cl = CC(Cl)C1CN(Cl)CCO1: addition of hydrogen chloride to the C=C bond | -71.6
C=CC1CN(Cl)CCO1 + ClCl = C=CC1CN(Cl)C(Cl)CO1 + Cl: chlorination of a saturated carbon | -120.9
O=C(O)C(C(=O)O)c1ccc([N+](=O)[O-])cc1 + O[N+](=O)[O-] = O=C(O)C(C(=O)O)c1ccc([N+](=O)[O-])c([N+](=O)[O-])c1 + O: nitration of the aromatic ring with nitric acid | -78.3
O=C(O)C(C(=O)O)c1ccc([N+](=O)[O-])cc1 = O=C(O)Cc1ccc([N+](=O)[O-])cc1 + O=C=O: loss of carbon dioxide | -43.9
O=C(O)C(C(=O)O)c1ccc([N+](=O)[O-])cc1 + 3 [H][H] = Nc1ccc(C(C(=O)O)C(=O)O)cc1 + 2 O: reduction of the nitro group with hydrogen | -462.5
O=C(O)C(C(=O)O)c1ccc([N+](=O)[O-])cc1 + C = CC(=O)O + O=C(O)Cc1ccc([N+](=O)[O-])cc1: exchange of groups with methane | -5.9
NC(=O)C1CCN(Br)CC1 + O = N + O=C(O)C1CCN(Br)CC1: hydrolysis of the C(=O)-N bond | 2.4
NC(=O)C1CCN(Br)CC1 + ClCl = NC(=O)C1(Cl)CCN(Br)CC1 + Cl: chlorination of a saturated carbon | -132.5
NC(=O)C1CCN(Br)CC1 + ClCl = NC(=O)C1CCN(Br)C(Cl)C1 + Cl: chlorination of a saturated carbon | -140.0
NC(=O)C1CCN(Br)CC1 + C = CC1CCN(Br)CC1 + NC=O: exchange of groups with methane | 29.8
CC(=O)Nc1ccccc1N + ClCl = CC(=O)Nc1ccc(Cl)cc1N + Cl: chlorination of the aromatic ring | -123.3
CC(=O)Nc1ccccc1N + O[N+](=O)[O-] = CC(=O)Nc1ccc([N+](=O)[O-])cc1N + O: nitration of the aromatic ring with nitric acid | -129.8
CC(=O)Nc1ccccc1N + ClCl = Nc1ccccc1NC(=O)CCl + Cl: chlorination of a saturated carbon | -107.3
CC(=O)Nc1ccccc1N + O = CC(=O)O + Nc1ccccc1N: hydrolysis of the C(=O)-N bond | 9.0
CNC(=O)C(N)c1ccco1 + ClCl = CNC(=O)C(N)(Cl)c1ccco1 + Cl: chlorination of a saturated carbon | -135.1
CNC(=O)C(N)c1ccco1 + C = CC(N)c1ccco1 + CNC=O: exchange of groups with methane | 34.9
CNC(=O)C(N)c1ccco1 + C = CNC(=O)CN + Cc1ccco1: exchange of groups with methane | 12.0
CNC(=O)C(N)c1ccco1 + O[N+](=O)[O-] = CNC(=O)C(N)c1ccc([N+](=O)[O-])o1 + O: nitration of the aromatic ring with nitric acid | -110.9
COC(=O)CC(Br)[Si](C)(C)C + O = CO + C[Si](C)(C)C(Br)CC(=O)O: hydrolysis of the C(=O)-O bond | 21.8
COC(=O)CC(Br)[Si](C)(C)C + Cl = COC(=O)CC(Cl)[Si](C)(C)C + Br: exchange of bromine for chlorine | 12.4
COC(=O)CC(Br)[Si](C)(C)C + C = CCC(Br)[Si](C)(C)C + COC=O: exchange of groups with methane | 37.5
COC(=O)CC(Br)[Si](C)(C)C = COC(=O)C=C[Si](C)(C)C + Br: loss of hydrogen bromide | 65.5
CCOc1c(N)n[nH]c1OC + ClCl = COc1[nH]nc(N)c1OCCCl + Cl: chlorination of a saturated carbon | -117.5
CCOc1c(N)n[nH]c1OC + ClCl = COc1[nH]nc(N)c1OC(C)Cl + Cl: chlorination of a saturated carbon | -144.2
CCOc1c(N)n[nH]c1OC + C = CC + COc1[nH]nc(N)c1OC: exchange of groups with methane | 25.9
COc1ccccc1O + O[N+](=O)[O-] = COc1cccc([N+](=O)[O-])c1O + O: nitration of the aromatic ring with nitric acid | -123.9
COc1ccccc1O + ClCl = COc1cccc(Cl)c1O + Cl: chlorination of the aromatic ring | -115.7
COc1ccccc1O + O[N+](=O)[O-] = COc1c(O)cccc1[N+](=O)[O-] + O: nitration of the aromatic ring with nitric acid | -99.8
COc1ccccc1O + ClCl = COc1c(O)cccc1Cl + Cl: chlorination of the aromatic ring | -110.4